# Deprotonation enthalpy by substituent, calculated (gas phase, 298.15 K, ±0.6 kcal/mol)

substituent: molecule, product, deprotonation enthalpy (kcal/mol)
- amino: CN(C)c1cccc(C(=O)NCN)c1, CN(C)c1cccc(C(=O)[N-]CN)c1, 351.9
- H: CNC(=O)c1cccc(N(C)C)c1, C[N-]C(=O)c1cccc(N(C)C)c1, 355.7
- acetoxy: CC(=O)OCNC(=O)c1cccc(N(C)C)c1, CC(=O)OC[N-]C(=O)c1cccc(N(C)C)c1, 349.4
- methoxy: COCNC(=O)c1cccc(N(C)C)c1, COC[N-]C(=O)c1cccc(N(C)C)c1, 351.4
- nitro: CN(C)c1cccc(C(=O)NC[N+](=O)[O-])c1, CN(C)c1cccc(C(=O)[N-]C[N+](=O)[O-])c1, 340.8